**Computed reaction energies (isolated molecules, 298.15 K, ±0.9 kcal/mol)**

reaction	type	heat of reaction (kcal/mol)
O=[N+]([O-])c1coc(Cc2ccccc2)n1 + O[N+](=O)[O-] → O=[N+]([O-])c1nc(Cc2ccccc2)oc1[N+](=O)[O-] + O	nitration of the aromatic ring with nitric acid	-14.0
O=[N+]([O-])c1coc(Cc2ccccc2)n1 + ClCl → O=[N+]([O-])c1coc(C(Cl)c2ccccc2)n1 + Cl	chlorination of a saturated carbon	-24.6
O=[N+]([O-])c1coc(Cc2ccccc2)n1 + ClCl → O=[N+]([O-])c1coc(Cc2cccc(Cl)c2)n1 + Cl	chlorination of the aromatic ring	-29.1
O=[N+]([O-])c1coc(Cc2ccccc2)n1 + ClCl → O=[N+]([O-])c1coc(Cc2ccc(Cl)cc2)n1 + Cl	chlorination of the aromatic ring	-29.0